Geometry and vibrations (computed, isolated molecules, Å, at the energy minimum):

C=Cc1cc(O)cc(O)n1, C7H7NO2

Frequencies (harmonic, cm-1): 83, 192, 202, 213, 244, 330, 404, 408, 504, 513, 524, 540, 596, 642, 663, 713, 776, 832, 864, 955, 974, 1000, 1013, 1020, 1100, 1168, 1179, 1219, 1278, 1323, 1350, 1402, 1459, 1498, 1526, 1642, 1666, 1688, 3160, 3175, 3206, 3217, 3259, 3789, 3835
Zero-point energy: 343.0 kJ/mol
Entropy at 298.15 K (vibrations below 60 cm^-1 counted as 60): 379.7 J/(mol K)
Rotational constants (GHz): 1.913, 1.158, 0.721

17
C=Cc1cc(O)cc(O)n1
C 0.850 -1.887 -2.301
C 0.646 -0.601 -2.007
C 0.215 -0.119 -0.689
C 0.024 1.237 -0.484
C -0.387 1.669 0.778
O -0.567 2.999 0.954
C -0.591 0.745 1.784
C -0.368 -0.595 1.460
O -0.565 -1.509 2.432
N 0.019 -1.036 0.282
H 1.166 -2.186 -3.289
H 0.700 -2.651 -1.553
H 0.797 0.162 -2.761
H 0.187 1.954 -1.275
H -0.845 3.163 1.859
H -0.910 1.021 2.778
H -0.369 -2.364 2.032

C=Cc1cc(S(C)(=O)=O)cc(Br)n1, C8H8BrNO2S

Frequencies (harmonic, cm-1): 25, 68, 105, 111, 138, 167, 208, 209, 240, 265, 290, 320, 338, 411, 464, 502, 521, 538, 588, 613, 687, 762, 775, 814, 884, 896, 917, 971, 976, 977, 997, 1011, 1057, 1126, 1172, 1188, 1252, 1266, 1329, 1353, 1385, 1389, 1445, 1458, 1460, 1462, 1586, 1614, 1680, 3060, 3161, 3166, 3177, 3178, 3208, 3229, 3261
Zero-point energy: 391.5 kJ/mol
Entropy at 298.15 K (vibrations below 60 cm^-1 counted as 60): 479.3 J/(mol K)
Rotational constants (GHz): 0.674, 0.335, 0.236

21
C=Cc1cc(S(C)(=O)=O)cc(Br)n1
C -1.893 -0.731 -3.437
C -1.854 -0.687 -2.103
C -0.760 -0.073 -1.343
C -0.782 -0.077 0.051
C 0.271 0.527 0.725
S 0.291 0.541 2.500
C 1.190 -0.928 2.892
O 1.075 1.663 2.916
O -1.057 0.371 2.949
C 1.309 1.121 0.029
C 1.225 1.054 -1.362
Br 2.615 1.837 -2.379
N 0.250 0.489 -2.033
H -2.722 -1.193 -3.950
H -1.094 -0.302 -4.024
H -2.656 -1.115 -1.514
H -1.604 -0.514 0.598
H 0.655 -1.789 2.501
H 2.189 -0.854 2.473
H 1.233 -0.965 3.978
H 2.121 1.623 0.533

C=Cc1cc(SC)cc(C(C)C)n1, C11H15NS

Frequencies (harmonic, cm-1): 30, 50, 81, 112, 133, 150, 180, 207, 228, 246, 249, 275, 282, 315, 320, 407, 470, 497, 520, 594, 615, 632, 726, 746, 782, 831, 864, 886, 899, 934, 952, 956, 976, 978, 990, 1006, 1014, 1060, 1132, 1138, 1144, 1189, 1221, 1259, 1290, 1329, 1348, 1356, 1371, 1396, 1411, 1428, 1457, 1478, 1478, 1491, 1494, 1498, 1506, 1521, 1594, 1615, 1683, 3034, 3036, 3039, 3048, 3110, 3113, 3121, 3126, 3140, 3151, 3157, 3170, 3183, 3212, 3257
Zero-point energy: 615.6 kJ/mol
Entropy at 298.15 K (vibrations below 60 cm^-1 counted as 60): 493.7 J/(mol K)
Rotational constants (GHz): 0.851, 0.502, 0.339

28
C=Cc1cc(SC)cc(C(C)C)n1
C -1.003 -1.910 3.280
C -0.133 -2.275 2.337
C 0.174 -1.470 1.146
C 1.107 -1.937 0.227
C 1.400 -1.168 -0.900
S 2.582 -1.809 -2.021
C 2.640 -0.544 -3.293
C 0.736 0.044 -1.052
C -0.190 0.434 -0.080
C -0.945 1.735 -0.219
C -0.711 2.628 0.996
C -2.434 1.459 -0.410
N -0.468 -0.300 0.994
H -1.535 -0.973 3.200
H -1.191 -2.542 4.135
H 0.397 -3.216 2.422
H 1.598 -2.887 0.390
H 1.674 -0.429 -3.778
H 2.978 0.407 -2.889
H 3.364 -0.896 -4.024
H 0.913 0.689 -1.899
H -0.565 2.243 -1.109
H -1.075 2.133 1.894
H -1.241 3.574 0.879
H 0.349 2.842 1.132
H -2.822 0.918 0.452
H -2.986 2.394 -0.511
H -2.614 0.856 -1.300

CC(=O)Nc1cc(C(C)C)cc(Br)n1, C10H13BrN2O

Frequencies (harmonic, cm-1): 17, 27, 50, 66, 104, 121, 138, 166, 228, 233, 246, 251, 264, 324, 335, 359, 421, 478, 552, 564, 586, 608, 645, 671, 715, 754, 812, 873, 907, 921, 937, 964, 977, 990, 1007, 1033, 1059, 1097, 1138, 1157, 1184, 1226, 1250, 1287, 1296, 1351, 1382, 1405, 1405, 1422, 1434, 1459, 1479, 1494, 1498, 1498, 1510, 1517, 1560, 1603, 1645, 1762, 3036, 3037, 3041, 3058, 3112, 3117, 3119, 3121, 3135, 3166, 3214, 3249, 3628
Zero-point energy: 571.2 kJ/mol
Entropy at 298.15 K (vibrations below 60 cm^-1 counted as 60): 521.4 J/(mol K)
Rotational constants (GHz): 0.550, 0.319, 0.211

27
CC(=O)Nc1cc(C(C)C)cc(Br)n1
C 2.989 2.537 2.239
C 1.948 1.863 1.379
O 1.461 2.405 0.407
N 1.632 0.589 1.779
C 0.745 -0.313 1.188
C 0.009 -0.043 0.040
C -0.847 -1.032 -0.441
C -1.676 -0.794 -1.679
C -0.787 -0.544 -2.895
C -2.649 0.365 -1.469
C -0.922 -2.240 0.245
C -0.132 -2.387 1.376
Br -0.207 -4.023 2.330
N 0.682 -1.472 1.855
H 3.033 2.131 3.247
H 2.767 3.599 2.278
H 3.963 2.410 1.768
H 2.077 0.222 2.603
H 0.114 0.914 -0.443
H -2.257 -1.702 -1.858
H -1.396 -0.437 -3.791
H -0.210 0.373 -2.768
H -0.087 -1.364 -3.049
H -3.282 0.490 -2.347
H -3.288 0.194 -0.604
H -2.107 1.298 -1.309
H -1.570 -3.039 -0.083

CC(=O)Nc1cc(C2CC2)cc(O)n1, C10H12N2O2

Frequencies (harmonic, cm-1): 28, 46, 56, 83, 114, 145, 187, 226, 260, 291, 301, 346, 385, 489, 492, 553, 560, 563, 588, 639, 662, 683, 737, 757, 794, 836, 856, 882, 884, 932, 952, 987, 1008, 1019, 1052, 1058, 1071, 1078, 1094, 1135, 1176, 1202, 1208, 1232, 1255, 1285, 1300, 1379, 1403, 1424, 1475, 1477, 1482, 1498, 1506, 1519, 1573, 1625, 1681, 1764, 3056, 3132, 3148, 3151, 3166, 3184, 3212, 3235, 3248, 3255, 3630, 3800
Zero-point energy: 553.3 kJ/mol
Entropy at 298.15 K (vibrations below 60 cm^-1 counted as 60): 481.3 J/(mol K)
Rotational constants (GHz): 1.052, 0.423, 0.310

26
CC(=O)Nc1cc(C2CC2)cc(O)n1
C 2.448 -3.212 2.376
C 1.367 -2.413 1.689
O 0.193 -2.713 1.764
N 1.834 -1.317 1.009
C 1.112 -0.346 0.311
C -0.269 -0.351 0.176
C -0.860 0.684 -0.554
C -2.330 0.702 -0.710
C -2.953 1.236 -1.978
C -3.073 2.017 -0.710
C -0.048 1.665 -1.108
C 1.322 1.561 -0.903
O 2.126 2.507 -1.435
N 1.907 0.593 -0.218
H 2.545 -2.859 3.402
H 2.143 -4.253 2.400
H 3.415 -3.121 1.885
H 2.826 -1.151 1.001
H -0.853 -1.135 0.627
H -2.837 -0.130 -0.244
H -3.828 0.727 -2.349
H -2.275 1.598 -2.737
H -2.476 2.911 -0.605
H -4.031 2.044 -0.215
H -0.434 2.493 -1.684
H 3.025 2.265 -1.188